**Computed conformers of O=C(O)/C=N\CCCl (gas phase, atoms numbered as in the SMILES, hydrogens last, from a machine-learned potential, ±0.4 kJ/mol)**

| conformer | shape | energy above the lowest (kJ/mol) |
| --- | --- | --- |
| 1 | O1-C2-O3-H9 1°; O1-C2-C4-N5 -19°; C4-N5-C6-C7 -151°; N5-C6-C7-Cl8 69° | 0.00 |
| 2 | O1-C2-O3-H9 2°; O1-C2-C4-N5 -29°; C4-N5-C6-C7 -108°; N5-C6-C7-Cl8 70° | 0.02 |
| 3 | O1-C2-O3-H9 -1°; O1-C2-C4-N5 24°; C4-N5-C6-C7 -94°; N5-C6-C7-Cl8 -173° | 1.86 |
| 4 | O1-C2-O3-H9 0°; O1-C2-C4-N5 -19°; C4-N5-C6-C7 89°; N5-C6-C7-Cl8 64° | 5.57 |
| 5 | O1-C2-O3-H9 -180°; O1-C2-C4-N5 -121°; C4-N5-C6-C7 -118°; N5-C6-C7-Cl8 68° | 8.17 |

14
O=C(O)/C=N\CCCl conformer 1, 0.00 kJ/mol
O -1.6900 1.3639 0.4650
C -1.6121 0.9419 -0.6588
O -2.2049 1.5275 -1.7148
C -0.8867 -0.2965 -1.1001
N 0.0232 -0.9126 -0.4688
C 0.5181 -0.4507 0.8167
C 1.9560 -0.8841 0.9771
Cl 3.0112 0.0115 -0.1513
H -2.6606 2.3105 -1.3798
H -1.1923 -0.6830 -2.0668
H 0.4245 0.6239 0.9614
H -0.0773 -0.9413 1.5913
H 2.0746 -1.9388 0.7498
H 2.3162 -0.6720 1.9790

14
O=C(O)/C=N\CCCl conformer 2, 0.02 kJ/mol
O -0.5915 -1.0001 -1.8356
C 0.5154 -0.5748 -1.6368
O 1.2863 -0.0407 -2.6006
C 1.2752 -0.5805 -0.3367
N 0.8075 -0.5397 0.8409
C -0.6187 -0.4090 1.0867
C -0.8921 0.9910 1.5971
Cl -0.6471 2.2002 0.3041
H 0.7615 -0.0511 -3.4116
H 2.3541 -0.6061 -0.4541
H -1.2453 -0.6263 0.2256
H -0.8641 -1.1012 1.8936
H -0.2178 1.2541 2.4062
H -1.9235 1.0841 1.9212

14
O=C(O)/C=N\CCCl conformer 3, 1.86 kJ/mol
O -1.7222 -0.5163 -0.0697
C -1.4374 0.2685 -0.9357
O -2.2795 0.6260 -1.9209
C -0.1380 1.0121 -1.0741
N 0.9909 0.6740 -0.6039
C 1.1588 -0.5600 0.1550
C 1.0131 -0.2362 1.6307
Cl 1.4136 -1.6737 2.6036
H -3.0982 0.1328 -1.7809
H -0.2009 1.9302 -1.6499
H 2.1707 -0.9128 -0.0318
H 0.4480 -1.3389 -0.1141
H 1.6917 0.5577 1.9266
H -0.0106 0.0366 1.8652

14
O=C(O)/C=N\CCCl conformer 4, 5.57 kJ/mol
O -1.1812 1.1830 0.6921
C -1.1176 0.1476 1.3032
O -1.8677 -0.1179 2.3867
C -0.2093 -1.0137 1.0091
N 0.3912 -1.2620 -0.0801
C 0.2466 -0.3944 -1.2413
C 1.2825 0.7115 -1.2387
Cl 2.9437 0.0736 -1.3754
H -2.4250 0.6570 2.5365
H -0.0791 -1.7047 1.8357
H -0.7345 0.0791 -1.2922
H 0.3939 -1.0172 -2.1211
H 1.1242 1.3657 -2.0908
H 1.2322 1.2924 -0.3239